**Conformers (calculated, gas phase, atoms numbered as in the SMILES, hydrogens last, from a machine-learned potential, ±0.4 kJ/mol)**

CO/C=C/[C@H](C=O)c1ccc(OC)cc1

| conformer | shape | relative energy (kJ/mol) |
| --- | --- | --- |
| 1 | C1-O2-C3-C4 0°; C3-C4-C5-C6 -124°; C4-C5-C6-O7 -11°; C4-C5-C8-C9 -111°; C10-C11-O12-C13 -180° | 0.00 |
| 2 | C1-O2-C3-C4 -1°; C3-C4-C5-C6 -126°; C4-C5-C6-O7 -10°; C4-C5-C8-C9 -109°; C10-C11-O12-C13 0° | 0.02 |
| 3 | C1-O2-C3-C4 1°; C3-C4-C5-C6 -23°; C4-C5-C6-O7 117°; C4-C5-C8-C9 40°; C10-C11-O12-C13 2° | 2.15 |
| 4 | C1-O2-C3-C4 163°; C3-C4-C5-C6 136°; C4-C5-C6-O7 -4°; C4-C5-C8-C9 -107°; C10-C11-O12-C13 -179° | 8.73 |

CO/C=C\[C@H](C=O)c1ccc(OC)cc1

| conformer | shape | relative energy (kJ/mol) |
| --- | --- | --- |
| 1 | C1-O2-C3-C4 170°; C3-C4-C5-C6 -150°; C4-C5-C6-O7 -9°; C4-C5-C8-C9 -106°; C10-C11-O12-C13 179° | 0.00 |
| 2 | C1-O2-C3-C4 167°; C3-C4-C5-C6 -149°; C4-C5-C6-O7 -10°; C4-C5-C8-C9 -105°; C10-C11-O12-C13 -180° | 0.02 |
| 3 | C1-O2-C3-C4 169°; C3-C4-C5-C6 -150°; C4-C5-C6-O7 -8°; C4-C5-C8-C9 -111°; C10-C11-O12-C13 -1° | 0.10 |
| 4 | C1-O2-C3-C4 167°; C3-C4-C5-C6 -149°; C4-C5-C6-O7 -10°; C4-C5-C8-C9 -112°; C10-C11-O12-C13 -1° | 0.17 |
| 5 | C1-O2-C3-C4 -175°; C3-C4-C5-C6 -162°; C4-C5-C6-O7 -7°; C4-C5-C8-C9 -115°; C10-C11-O12-C13 -1° | 0.26 |

C=C(C)[C@@H]1CC[C@@H](S)CC1

| conformer | shape | relative energy (kJ/mol) |
| --- | --- | --- |
| 1 | C1-C2-C4-C5 -118°; C6-C7-S8-H22 63°; C2 on C4 equatorial; S8 on C7 equatorial | 0.00 |
| 2 | C1-C2-C4-C5 -118°; C6-C7-S8-H22 -57°; C2 on C4 equatorial; S8 on C7 equatorial | 0.86 |
| 3 | C1-C2-C4-C5 16°; C6-C7-S8-H22 -57°; C2 on C4 equatorial; S8 on C7 equatorial | 1.47 |
| 4 | C1-C2-C4-C5 134°; C6-C7-S8-H22 -61°; C2 on C4 axial; S8 on C7 axial | 11.22 |
| 5 | C1-C2-C4-C5 -9°; C6-C7-S8-H22 60°; C2 on C4 axial; S8 on C7 axial | 11.75 |

CS[C@H]1CCNCCCN1

| conformer | shape | relative energy (kJ/mol) |
| --- | --- | --- |
| 1 | C1-S2-C3-C4 173° | 0.00 |
| 2 | C1-S2-C3-C4 66° | 5.61 |
| 3 | C1-S2-C3-C4 164° | 10.12 |
| 4 | C1-S2-C3-C4 161° | 14.86 |
| 5 | C1-S2-C3-C4 -60° | 15.48 |

CC(=O)NN(C)C(=O)O

| conformer | shape | relative energy (kJ/mol) |
| --- | --- | --- |
| 1 | C1-C2-N4-N5 -166°; C2-N4-N5-C6 -85°; N4-N5-C7-O8 16°; N5-C7-O9-H17 -177° | 0.00 |
| 2 | C1-C2-N4-N5 -171°; C2-N4-N5-C6 -84°; N4-N5-C7-O8 -164°; N5-C7-O9-H17 179° | 0.87 |
| 3 | C1-C2-N4-N5 -15°; C2-N4-N5-C6 111°; N4-N5-C7-O8 -175°; N5-C7-O9-H17 179° | 5.23 |
| 4 | C1-C2-N4-N5 -18°; C2-N4-N5-C6 119°; N4-N5-C7-O8 9°; N5-C7-O9-H17 -178° | 6.84 |

CC(=O)Nc1ccc(C(C)C)nn1

| conformer | shape | relative energy (kJ/mol) |
| --- | --- | --- |
| 1 | C1-C2-N4-C5 -178°; C2-N4-C5-C6 -1°; C7-C8-C9-C10 119° | 0.00 |
| 2 | C1-C2-N4-C5 0°; C2-N4-C5-C6 -180°; C7-C8-C9-C10 -62° | 19.53 |
| 3 | C1-C2-N4-C5 0°; C2-N4-C5-C6 -179°; C7-C8-C9-C10 -119° | 19.65 |
| 4 | C1-C2-N4-C5 0°; C2-N4-C5-C6 1°; C7-C8-C9-C10 118° | 23.84 |
| 5 | C1-C2-N4-C5 0°; C2-N4-C5-C6 0°; C7-C8-C9-C10 -62° | 24.33 |